Enthalpies of isomers (calculated, gas phase, 298.15 K)

C15H14N4O2S2 (±4 kJ/mol):

{"isomer": "O=S(=O)(Nc1cccnc1)c1ccccc1SCn1ccnc1", "relative_enthalpy_kj_per_mol": 99.2}
{"isomer": "CN(C)c1ncc(C(=O)O)cc1CSc1ccc2sncc2n1", "relative_enthalpy_kj_per_mol": 0.0}

C15H25ClN2O3S (±1.3 kJ/mol):

{"isomer": "O=C(N[C@@H]1SCC[C@@H]1Cl)O[C@H]1CN[C@H]2COCCCC[C@@H]2C1", "relative_enthalpy_kj_per_mol": 14.4}
{"isomer": "O=C(N[C@@H]1SCC[C@@H]1Cl)O[C@@H]1CN[C@@H]2COCCCC[C@@H]2C1", "relative_enthalpy_kj_per_mol": 9.4}
{"isomer": "O=C(N[C@@H]1SCC[C@@H]1Cl)O[C@H]1CN[C@@H]2COCCCC[C@@H]2C1", "relative_enthalpy_kj_per_mol": 4.9}
{"isomer": "O=C(N[C@@H]1SCC[C@@H]1Cl)O[C@H]1CN[C@@H]2COCCCC[C@H]2C1", "relative_enthalpy_kj_per_mol": 0.0}

C9H14N4O2S3 (±3 kJ/mol):

{"isomer": "CS[C@@H]1CC[C@H](NS(=O)(=O)c2cnnnc2)SC1", "relative_enthalpy_kj_per_mol": 153.1}
{"isomer": "CCN(c1nnns1)[C@@]1(S)CCSC[C@H]1C(=O)O", "relative_enthalpy_kj_per_mol": 0.0}